## Computed bond strengths (gas phase, 298.15 K, ±2 kJ/mol)

### COP(=O)(OC)OCCC(N)=O

bond,radicals formed,bond dissociation enthalpy (kJ/mol)
C-O,[CH3] (methyl radical) + COP([O])(=O)OCCC(N)=O,390.7
O-P,C[O] (methoxy radical) + CO[P](=O)OCCC(N)=O,475.2
O-P,CO[P](=O)OC + NC(=O)CC[O],477.9
C-O,COP([O])(=O)OC + [CH2]CC(N)=O,393.7
C-C,[CH2]OP(=O)(OC)OC + [CH2]C(N)=O,372.5
C-C,[CH2]COP(=O)(OC)OC + N[C]=O,378.2
C-N,COP(=O)(OC)OCC[C]=O + [NH2] (amino radical),423.1
C-H,[CH2]OP(=O)(OC)OCCC(N)=O + [H] (hydrogen atom),412.7
C-H,COP(=O)(OC)O[CH]CC(N)=O + [H] (hydrogen atom),407.4
C-H,COP(=O)(OC)OC[CH]C(N)=O + [H] (hydrogen atom),400.0
N-H,COP(=O)(OC)OCCC([NH])=O + [H] (hydrogen atom),476.2

### COP(=O)(OC)OCCNC(C)=O

bond,radicals formed,bond dissociation enthalpy (kJ/mol)
C-O,[CH3] (methyl radical) + COP([O])(=O)OCCNC(C)=O,378.4
O-P,C[O] (methoxy radical) + CO[P](=O)OCCNC(C)=O,471.3
O-P,CO[P](=O)OC + CC(=O)NCC[O],481.3
C-O,COP([O])(=O)OC + [CH2]CNC(C)=O,401.3
C-C,[CH2]OP(=O)(OC)OC + [CH2]NC(C)=O,365.3
C-N,[CH2]COP(=O)(OC)OC + CC([NH])=O,418.8
C-N,COP(=O)(OC)OCC[NH] + C[C]=O (acetyl radical),416.2
C-C,COP(=O)(OC)OCCN[C]=O + [CH3] (methyl radical),372.2
C-H,[CH2]OP(=O)(OC)OCCNC(C)=O + [H] (hydrogen atom),418.4
C-H,COP(=O)(OC)O[CH]CNC(C)=O + [H] (hydrogen atom),416.5
C-H,COP(=O)(OC)OC[CH]NC(C)=O + [H] (hydrogen atom),380.9
N-H,COP(=O)(OC)OCC[N]C(C)=O + [H] (hydrogen atom),460.7
C-H,[CH2]C(=O)NCCOP(=O)(OC)OC + [H] (hydrogen atom),409.8

### COc1ccc(CCC(F)F)cc1

bond,radicals formed,bond dissociation enthalpy (kJ/mol)
C-O,[CH3] (methyl radical) + [O]c1ccc(CCC(F)F)cc1,270.5
C-O,C[O] (methoxy radical) + FC(F)CCc1cc[c]cc1,426.6
C-C,COc1cc[c]cc1 + [CH2]CC(F)F,435.2
C-C,[CH2]c1ccc(OC)cc1 + [CH2]C(F)F,334.7
C-C,[CH2]Cc1ccc(OC)cc1 + F[CH]F,405.5
C-F,COc1ccc(CC[CH]F)cc1 + [F] (fluorine atom),509.3
C-H,[CH2]Oc1ccc(CCC(F)F)cc1 + [H] (hydrogen atom),408.6
C-H,COc1[c]cc(CCC(F)F)cc1 + [H] (hydrogen atom),471.2
C-H,COc1c[c]c(CCC(F)F)cc1 + [H] (hydrogen atom),470.0
C-H,COc1ccc([CH]CC(F)F)cc1 + [H] (hydrogen atom),370.5
C-H,COc1ccc(C[CH]C(F)F)cc1 + [H] (hydrogen atom),426.3
C-H,COc1ccc(CC[C](F)F)cc1 + [H] (hydrogen atom),424.8

### COc1ccc(CCC2CO2)cc1

bond,radicals formed,bond dissociation enthalpy (kJ/mol)
C-O,[CH3] (methyl radical) + [O]c1ccc(CCC2CO2)cc1,266.6
C-O,C[O] (methoxy radical) + [c]1ccc(CCC2CO2)cc1,425.4
C-C,COc1cc[c]cc1 + [CH2]CC1CO1,436.0
C-C,[CH2]c1ccc(OC)cc1 + [CH2]C1CO1,315.4
C-C,[CH2]Cc1ccc(OC)cc1 + [CH]1CO1,406.6
C-H,[CH2]Oc1ccc(CCC2CO2)cc1 + [H] (hydrogen atom),407.9
C-H,COc1[c]cc(CCC2CO2)cc1 + [H] (hydrogen atom),470.6
C-H,COc1c[c]c(CCC2CO2)cc1 + [H] (hydrogen atom),469.8
C-H,COc1ccc([CH]CC2CO2)cc1 + [H] (hydrogen atom),371.2
C-H,COc1ccc(C[CH]C2CO2)cc1 + [H] (hydrogen atom),413.5
C-H,COc1ccc(CC[C]2CO2)cc1 + [H] (hydrogen atom),429.7
C-H,COc1ccc(CCC2[CH]O2)cc1 + [H] (hydrogen atom),433.6